# Bond dissociation enthalpies (computed, gas phase, 298.15 K, ±0.5 kcal/mol)

## CC(=O)OCC(=O)Nc1cccc(S)c1

bond: radicals formed, bond dissociation enthalpy (kcal/mol)
S-H: CC(=O)OCC(=O)Nc1cccc([S])c1 + [H], 80.8
C-O: CC([O])=O + [CH2]C(=O)Nc1cccc(S)c1, 84.0
C-N: CC(=O)OC[C]=O + [NH]c1cccc(S)c1, 85.5
C-C: [CH2]OC(C)=O + O=[C]Nc1cccc(S)c1, 86.4
C-S: CC(=O)OCC(=O)Nc1c[c]ccc1 + [SH], 88.0
C-H: CC(=O)O[CH]C(=O)Nc1cccc(S)c1 + [H], 92.4
C-C: [CH3] + O=[C]OCC(=O)Nc1cccc(S)c1, 95.5
C-O: C[C]=O + [O]CC(=O)Nc1cccc(S)c1, 97.8
N-H: CC(=O)OCC(=O)[N]c1cccc(S)c1 + [H], 98.6
C-H: [CH2]C(=O)OCC(=O)Nc1cccc(S)c1 + [H], 98.6
C-N: CC(=O)OCC([NH])=O + Sc1c[c]ccc1, 111.8
C-H: CC(=O)OCC(=O)Nc1c[c]cc(S)c1 + [H], 112.9
C-H: CC(=O)OCC(=O)Nc1[c]c(S)ccc1 + [H], 113.2
C-H: CC(=O)OCC(=O)Nc1[c]ccc(S)c1 + [H], 113.9
C-H: CC(=O)OCC(=O)Nc1cc[c]c(S)c1 + [H], 114.1

## CS(=O)(=O)c1cc([N+](=O)[O-])n[nH]1

C-N: CS(=O)(=O)c1c[c]n[nH]1 + O=[N+][O-], 72.4
C-S: [CH3] + O=[N+]([O-])c1cc([S](=O)=O)[nH]n1, 74.4
C-S: C[S](=O)=O + O=[N+]([O-])c1c[c][nH]n1, 85.5
C-H: [CH2]S(=O)(=O)c1cc([N+](=O)[O-])n[nH]1 + [H], 104.5
N-H: CS(=O)(=O)C1=CC([N+](=O)[O-])=N[N]1 + [H], 115.0
C-H: CS(=O)(=O)c1[c]c([N+](=O)[O-])n[nH]1 + [H], 124.1

## C=C(C=Cc1cccs1)N(C)C

C-N: C=C(C=Cc1cccs1)[N]C + [CH3], 69.9
C-N: C=[C]C=Cc1cccs1 + C[N]C, 78.1
C-H: [CH2]N(C)C(=C)C=Cc1cccs1 + [H], 91.1
C-H: C=C(C=[C]c1cccs1)N(C)C + [H], 102.9
C-H: C=C([C]=Cc1cccs1)N(C)C + [H], 105.1
C-C: C=[C]N(C)C + [CH]=Cc1cccs1, 111.3
C-H: [CH]=C(C=Cc1cccs1)N(C)C + [H], 113.5
C-H: C=C(C=Cc1c[c]cs1)N(C)C + [H], 115.4
C-H: C=C(C=Cc1[c]ccs1)N(C)C + [H], 115.6
C-H: C=C(C=Cc1cc[c]s1)N(C)C + [H], 117.4
C-C: [CH]=CC(=C)N(C)C + [c]1cccs1, 124.1

## CCCC(=NC)OC

C-O: CCCC([O])=NC + [CH3], 71.3
C-N: CCCC(=[N])OC + [CH3], 78.2
C-C: [CH2]C + [CH2]C(=NC)OC, 81.8
C-H: [CH2]N=C(CCC)OC + [H], 89.4
C-C: [CH3] + [CH2]CC(=NC)OC, 90.1
C-C: [CH2]CC + CN=[C]OC, 93.2
C-H: CC[CH]C(=NC)OC + [H], 93.7
C-O: CCC[C]=NC + C[O], 95.2
C-H: [CH2]OC(CCC)=NC + [H], 98.7
C-H: C[CH]CC(=NC)OC + [H], 98.9
C-H: [CH2]CCC(=NC)OC + [H], 101.5